## Calculated heats of reaction (isolated molecules, 298.15 K, ±0.04 eV)

reaction: type | reaction enthalpy (eV) | Gibbs energy of reaction (eV)
CC(=O)OC(=O)c1ccnnc1 + O[N+](=O)[O-] → CC(=O)OC(=O)c1cnncc1[N+](=O)[O-] + O: nitration of the aromatic ring with nitric acid | -0.876 | -0.794
CC(=O)OC(=O)c1ccnnc1 + ClCl → CC(=O)OC(=O)c1ccnnc1Cl + Cl: chlorination of the aromatic ring | -1.125 | -1.078
CC(=O)OC(=O)c1ccnnc1 + C → CC(=O)OC=O + Cc1ccnnc1: exchange of groups with methane | 0.150 | 0.013
CC(=O)OC(=O)c1ccnnc1 + O[N+](=O)[O-] → CC(=O)OC(=O)c1cnnc([N+](=O)[O-])c1 + O: nitration of the aromatic ring with nitric acid | -1.023 | -0.952
CC(=O)OC(=O)c1ccnnc1 + O → CC(=O)O + O=C(O)c1ccnnc1: hydrolysis of the C(=O)-O bond | -0.477 | -0.528
CC(=O)OC(=O)c1ccnnc1 + ClCl → O=C(CCl)OC(=O)c1ccnnc1 + Cl: chlorination of a saturated carbon | -0.994 | -0.934
CC(=O)OC(=O)c1ccnnc1 + ClCl → CC(=O)OC(=O)c1cnncc1Cl + Cl: chlorination of the aromatic ring | -1.079 | -1.036
CC(=O)OCCCOC(=O)CC(C)c1cn[nH]n1 + O → CC(=O)O + CC(CC(=O)OCCCO)c1cn[nH]n1: hydrolysis of the C(=O)-O bond | 0.429 | 0.270
CC(=O)OCCCOC(=O)CC(C)c1cn[nH]n1 + C → CCC(=O)OCCCOC(C)=O + CCc1cn[nH]n1: exchange of groups with methane | 0.442 | 0.203
CC(=O)OCCCOC(=O)CC(C)c1cn[nH]n1 + ClCl → CC(=O)OCCCOC(=O)CC(CCl)c1cn[nH]n1 + Cl: chlorination of a saturated carbon | -0.928 | -0.985
CC(=O)OCCCOC(=O)CC(C)c1cn[nH]n1 + O[N+](=O)[O-] → CC(=O)OCCCOC(=O)CC(C)c1n[nH]nc1[N+](=O)[O-] + O: nitration of the aromatic ring with nitric acid | -0.733 | -0.717
CC(=O)OCCCOC(=O)CC(C)c1cn[nH]n1 + ClCl → CC(=O)OCCCOC(=O)CC(C)c1n[nH]nc1Cl + Cl: chlorination of the aromatic ring | -0.998 | -0.995
CC(=O)OCCCOC(=O)CC(C)c1cn[nH]n1 + ClCl → CC(=O)OCCCOC(=O)CC(C)(Cl)c1cn[nH]n1 + Cl: chlorination of a saturated carbon | -0.954 | -0.947
CC(=O)OCCCOC(=O)CC(C)c1cn[nH]n1 + O → CC(=O)OCCCO + CC(CC(=O)O)c1cn[nH]n1: hydrolysis of the C(=O)-O bond | 0.331 | 0.183